# Proton affinities of CS(=O)(=O)c1cocc1C#N, computed (gas phase, 298.15 K, from a machine-learned potential, ±0.02 eV)

ion formed	atom	proton affinity (eV)
CS(=O)(=[OH+])c1cocc1C#N	O	8.190
CS(=O)(=O)c1cocc1C#[NH+]	N	8.140